Conformers (computed, gas phase, atoms numbered as in the SMILES, hydrogens last, machine-learned potential, ±0.4 kJ/mol)

**CP(C)C[C@@H](C=O)C(F)F**

conformer,shape,energy above the lowest (kJ/mol)
1,C1-P2-C4-C5 180°; P2-C4-C5-C6 166°; C4-C5-C6-O7 -15°; C4-C5-C8-F9 -70°,0.0
2,C1-P2-C4-C5 79°; P2-C4-C5-C6 64°; C4-C5-C6-O7 74°; C4-C5-C8-F9 175°,2.2
3,C1-P2-C4-C5 98°; P2-C4-C5-C6 175°; C4-C5-C6-O7 -13°; C4-C5-C8-F9 178°,3.5
4,C1-P2-C4-C5 86°; P2-C4-C5-C6 -68°; C4-C5-C6-O7 113°; C4-C5-C8-F9 167°,4.7
5,C1-P2-C4-C5 177°; P2-C4-C5-C6 90°; C4-C5-C6-O7 0°; C4-C5-C8-F9 -58°,5.9

**CP(C)CC(C=O)C=O**

conformer,shape,energy above the lowest (kJ/mol)
1,C1-P2-C4-C5 -75°; P2-C4-C5-C6 84°; C4-C5-C6-O7 -163°; C4-C5-C8-O9 3°,0.0
2,C1-P2-C4-C5 -114°; P2-C4-C5-C6 64°; C4-C5-C6-O7 14°; C4-C5-C8-O9 178°,0.9
3,C1-P2-C4-C5 59°; P2-C4-C5-C6 -155°; C4-C5-C6-O7 141°; C4-C5-C8-O9 18°,3.5
4,C1-P2-C4-C5 -93°; P2-C4-C5-C6 62°; C4-C5-C6-O7 104°; C4-C5-C8-O9 9°,4.0
5,C1-P2-C4-C5 78°; P2-C4-C5-C6 71°; C4-C5-C6-O7 131°; C4-C5-C8-O9 108°,4.4

**CP(C)C[C@@H](C=O)CN**

conformer,shape,energy above the lowest (kJ/mol)
1,C1-P2-C4-C5 -77°; P2-C4-C5-C6 166°; C4-C5-C6-O7 118°; C4-C5-C8-N9 174°; C5-C8-N9-H22 76°,0.0
2,C1-P2-C4-C5 -165°; P2-C4-C5-C6 170°; C4-C5-C6-O7 126°; C4-C5-C8-N9 -56°; C5-C8-N9-H22 -74°,0.2
3,C1-P2-C4-C5 178°; P2-C4-C5-C6 70°; C4-C5-C6-O7 118°; C4-C5-C8-N9 174°; C5-C8-N9-H22 -168°,2.6
4,C1-P2-C4-C5 -180°; P2-C4-C5-C6 73°; C4-C5-C6-O7 132°; C4-C5-C8-N9 -58°; C5-C8-N9-H22 -76°,3.1
5,C1-P2-C4-C5 -90°; P2-C4-C5-C6 -63°; C4-C5-C6-O7 136°; C4-C5-C8-N9 165°; C5-C8-N9-H22 72°,5.0

**CP(C)C[C@@H](C=O)Oc1ccccc1**

conformer,shape,energy above the lowest (kJ/mol)
1,C1-P2-C4-C5 87°; P2-C4-C5-C6 176°; C4-C5-C6-O7 -83°; C4-C5-O8-C9 173°; C5-O8-C9-C10 -4°,0.0
2,C1-P2-C4-C5 167°; P2-C4-C5-C6 -61°; C4-C5-C6-O7 -75°; C4-C5-O8-C9 172°; C5-O8-C9-C10 178°,1.6
3,C1-P2-C4-C5 170°; P2-C4-C5-C6 -66°; C4-C5-C6-O7 -54°; C4-C5-O8-C9 78°; C5-O8-C9-C10 -178°,2.3
4,C1-P2-C4-C5 -62°; P2-C4-C5-C6 -176°; C4-C5-C6-O7 -85°; C4-C5-O8-C9 172°; C5-O8-C9-C10 180°,4.2
5,C1-P2-C4-C5 -178°; P2-C4-C5-C6 103°; C4-C5-C6-O7 -20°; C4-C5-O8-C9 76°; C5-O8-C9-C10 0°,5.9

**CP(C)C[C@@H](C=O)c1ccc(C(F)(F)F)cc1**

conformer,shape,energy above the lowest (kJ/mol)
1,C1-P2-C4-C5 90°; P2-C4-C5-C6 174°; C4-C5-C6-O7 3°; C4-C5-C8-C9 108°; C10-C11-C12-F13 158°,0.0
2,C1-P2-C4-C5 89°; P2-C4-C5-C6 169°; C4-C5-C6-O7 118°; C4-C5-C8-C9 111°; C10-C11-C12-F13 157°,4.3
3,C1-P2-C4-C5 -77°; P2-C4-C5-C6 172°; C4-C5-C6-O7 6°; C4-C5-C8-C9 -67°; C10-C11-C12-F13 -143°,4.7
4,C1-P2-C4-C5 -177°; P2-C4-C5-C6 77°; C4-C5-C6-O7 18°; C4-C5-C8-C9 114°; C10-C11-C12-F13 153°,6.3
5,C1-P2-C4-C5 -81°; P2-C4-C5-C6 86°; C4-C5-C6-O7 16°; C4-C5-C8-C9 -67°; C10-C11-C12-F13 149°,6.5

**CP(C)C[C@@H](S)C=O**

conformer,shape,energy above the lowest (kJ/mol)
1,C1-P2-C4-C5 140°; P2-C4-C5-S6 -60°; C4-C5-S6-H18 58°; C4-C5-C7-O8 -1°,0.0
2,C1-P2-C4-C5 85°; P2-C4-C5-S6 159°; C4-C5-S6-H18 63°; C4-C5-C7-O8 -17°,1.8
3,C1-P2-C4-C5 -77°; P2-C4-C5-S6 -180°; C4-C5-S6-H18 -179°; C4-C5-C7-O8 138°,2.0
4,C1-P2-C4-C5 -61°; P2-C4-C5-S6 157°; C4-C5-S6-H18 61°; C4-C5-C7-O8 -17°,3.5